# Computed bond strengths (isolated molecules, 298.15 K, ±0.5 kcal/mol)

## CC(=CC1CO1)S(C)=O

bond	radicals formed	bond dissociation enthalpy (kcal/mol)
C-S	CC(=CC1CO1)[S]=O + methyl radical ([CH3])	51.6
C-S	C[C]=CC1CO1 + C[S]=O	61.9
C-H	[CH2]C(=CC1CO1)S(C)=O + hydrogen atom ([H])	88.1
C-H	CC(=C[C]1CO1)S(C)=O + hydrogen atom ([H])	90.6
C-C	methyl radical ([CH3]) + CS(=O)[C]=CC1CO1	100.6
C-H	[CH2]S(=O)C(C)=CC1CO1 + hydrogen atom ([H])	102.2
C-H	CC(=CC1[CH]O1)S(C)=O + hydrogen atom ([H])	105.0
C-C	[CH]=C(C)S(C)=O + [CH]1CO1	106.7
C-H	CC(=[C]C1CO1)S(C)=O + hydrogen atom ([H])	107.9

## CC(=CC=O)C(C)(C)C

bond	radicals formed	bond dissociation enthalpy (kcal/mol)
C-C	C[C](C)C(C)=CC=O + methyl radical ([CH3])	71.7
C-H	[CH2]C(=CC=O)C(C)(C)C + hydrogen atom ([H])	87.1
C-H	CC(=C[C]=O)C(C)(C)C + hydrogen atom ([H])	87.9
C-C	C[C]=CC=O + tert-butyl radical (C[C](C)C)	92.2
C-C	methyl radical ([CH3]) + CC(C)(C)[C]=CC=O	95.7
C-C	[CH]=C(C)C(C)(C)C + formyl radical ([CH]=O)	96.2
C-H	[CH2]C(C)(C)C(C)=CC=O + hydrogen atom ([H])	102.3
C-H	CC(=[C]C=O)C(C)(C)C + hydrogen atom ([H])	106.6

## CC(=CCC#N)N(C)C

bond	radicals formed	bond dissociation enthalpy (kcal/mol)
C-N	C[N]C(C)=CCC#N + methyl radical ([CH3])	65.8
C-H	CC(=C[CH]C#N)N(C)C + hydrogen atom ([H])	76.3
C-H	[CH2]C(=CCC#N)N(C)C + hydrogen atom ([H])	89.4
C-H	[CH2]N(C)C(C)=CCC#N + hydrogen atom ([H])	90.5
C-N	C[C]=CCC#N + C[N]C	91.3
C-C	[CH]=C(C)N(C)C + [CH2]C#N	93.4
C-C	methyl radical ([CH3]) + CN(C)[C]=CCC#N	94.7
C-C	[CH2]C=C(C)N(C)C + [C]#N	103.8
C-H	CC(=[C]CC#N)N(C)C + hydrogen atom ([H])	110.6

## CC(=CCC#N)S(C)=O

bond	radicals formed	bond dissociation enthalpy (kcal/mol)
C-S	CC(=CCC#N)[S]=O + methyl radical ([CH3])	52.1
C-S	C[C]=CCC#N + C[S]=O	62.0
C-H	CC(=C[CH]C#N)S(C)=O + hydrogen atom ([H])	82.0
C-H	[CH2]C(=CCC#N)S(C)=O + hydrogen atom ([H])	89.6
C-C	[CH]=C(C)S(C)=O + [CH2]C#N	92.4
C-C	methyl radical ([CH3]) + CS(=O)[C]=CCC#N	101.3
C-H	[CH2]S(=O)C(C)=CCC#N + hydrogen atom ([H])	102.4
C-C	[CH2]C=C(C)S(C)=O + [C]#N	103.4
C-H	CC(=[C]CC#N)S(C)=O + hydrogen atom ([H])	107.4